## Loss of water by substituent (computed, isolated molecules, 298.15 K, machine-learned potential, ±0.6 kcal/mol)

substituent: molecule | product | reaction enthalpy (kcal/mol)
dimethylphosphino: CP(C)C(CO)C[Si](C)(C)C | C=C(C[Si](C)(C)C)P(C)C + O | 5.4
methoxymethyl: COCC(CO)C[Si](C)(C)C | C=C(COC)C[Si](C)(C)C + O | 6.5
H: C[Si](C)(C)CCCO | C=CC[Si](C)(C)C + O | 6.8
carboxymethyl: C[Si](C)(C)CC(CO)CC(=O)O | C=C(CC(=O)O)C[Si](C)(C)C + O | 7.1
acetoxy: CC(=O)OC(CO)C[Si](C)(C)C | C=C(C[Si](C)(C)C)OC(C)=O + O | 8.6
isopropenyl: C=C(C)C(CO)C[Si](C)(C)C | C=C(C)C(=C)C[Si](C)(C)C + O | 6.0
dihydroxyboryl: C[Si](C)(C)CC(CO)B(O)O | C=C(C[Si](C)(C)C)B(O)O + O | 5.5